Vibrations of O=S(=O)(N[C@]12CCN[C@H]1C2)[C@H]1CCCNC1, C10H19N3O2S (computed, isolated molecules, harmonic)

Harmonic vibrations (cm^-1): 41, 54, 55, 97, 112, 170, 194, 238, 247, 275, 287, 299, 339, 372, 400, 425, 439, 442, 453, 504, 526, 557, 617, 641, 663, 747, 771, 796, 823, 843, 856, 878, 897, 912, 921, 936, 956, 969, 976, 979, 1005, 1030, 1037, 1047, 1073, 1088, 1114, 1124, 1153, 1162, 1172, 1180, 1184, 1220, 1226, 1232, 1259, 1273, 1293, 1301, 1313, 1333, 1338, 1359, 1360, 1371, 1380, 1382, 1414, 1426, 1438, 1464, 1485, 1490, 1492, 1502, 1506, 1508, 1519, 1524, 2936, 2944, 3030, 3046, 3052, 3058, 3067, 3091, 3096, 3104, 3104, 3116, 3128, 3144, 3219, 3237, 3501, 3543, 3550
Zero-point energy: 798.2 kJ/mol
Entropy at 298.15 K (vibrations below 60 cm^-1 counted as 60): 506.4 J/(mol K)
Rotational constants (GHz): 0.950, 0.315, 0.278